Interaction energies of hydrogen sulfide (S) and ethane (CC), S···C, calculated (gas phase, molecules kept rigid in the shapes that they have in contact, zero with the same shapes far apart, ±0.1 kcal/mol):

distance (Å): energy (kcal/mol)
- 3.67: -0.3
- 3.87: -0.9
- 4.07: -1.0
- 4.27: -1.0
- 4.47: -0.8
- 4.77: -0.6
- 5.07: -0.4
- 5.57: -0.2
- 6.07: -0.1
- 7.07: 0.0
- 8.07: 0.0
- 10.07: 0.0